## Bond lengths and angles of CS[C@@H](C#N)C[N+](=O)[O-], calculated (isolated molecules, atoms numbered as in the SMILES, hydrogens last)

bond: length (Å)
- C1-S2: 1.801
- S2-C3: 1.814
- C3-C4: 1.462
- C4#N5: 1.157
- C3-C6: 1.526
- C6-N7: 1.493
- N7=O8: 1.218
- N7-O9: 1.220

angle: value (degrees)
- C1-S2-C3: 100.5
- S2-C3-C4: 111.2
- S2-C3-C6: 113.7
- C4-C3-C6: 108.7
- C3-C4-N5: 176.8
- C3-C6-N7: 109.5
- C6-N7-O8: 117.3
- C6-N7-O9: 116.6
- O8-N7-O9: 126.0